A relaxed molecule, computed positions (bohr). Atoms in the order of the SMILES, hydrogens last

atom x y z
C1 0.870 3.638 -3.391
P2 3.879 1.940 -3.662
C3 4.422 1.100 -0.344
C4 2.816 -1.169 -4.968
C5 1.320 -2.744 -3.184
O6 2.100 -4.369 -1.831
O7 -1.186 -1.921 -3.092
C8 -2.994 -3.503 -2.127
O9 -3.043 -5.732 -2.445
C10 -5.068 -2.057 -0.765
O11 -4.356 0.323 0.157
C12 -2.662 0.371 2.113
C13 -2.050 2.775 3.008
C14 -0.329 3.036 4.960
C15 0.800 0.914 6.038
C16 0.180 -1.465 5.136
C17 -1.555 -1.763 3.170
H18 -0.573 2.600 -2.358
H19 0.171 4.085 -5.276
H20 1.246 5.417 -2.423
H21 2.751 0.347 0.600
H22 5.027 2.799 0.653
H23 5.939 -0.285 -0.223
H24 1.735 -0.766 -6.672
H25 4.509 -2.225 -5.462
H26 -5.794 -3.286 0.722
H27 -6.574 -1.715 -2.122
H28 -2.943 4.398 2.145
H29 0.135 4.904 5.646
H30 2.148 1.120 7.557
H31 1.049 -3.129 5.940
H32 -1.973 -3.645 2.503

Bonds of each atom but hydrogen, with their lengths:
C1: P2 3.466, H18 2.056, H19 2.060, H20 2.060
P2: C1 3.466, C3 3.465, C4 3.536
C3: P2 3.465, H21 2.062, H22 2.061, H23 2.058
C4: P2 3.536, C5 2.811, H24 2.058, H25 2.056
C5: C4 2.811, O6 2.254, O7 2.639
O6: C5 2.254
O7: C5 2.639, C8 2.589
C8: O7 2.589, O9 2.252, C10 2.872
O9: C8 2.252
C10: C8 2.872, O11 2.650, H26 2.061, H27 2.056
O11: C10 2.650, C12 2.588
C12: O11 2.588, C13 2.637, C17 2.626
C13: C12 2.637, C14 2.615, H28 2.044
C14: C13 2.615, C15 2.634, H29 2.043
C15: C14 2.634, C16 2.619, H30 2.041
C16: C15 2.619, C17 2.639, H31 2.042
C17: C12 2.626, C16 2.639, H32 2.040

Double bonds: C5=O6, C8=O9
Aromatic bonds: C12:C13, C12:C17, C13:C14, C14:C15, C15:C16, C16:C17

SMILES: CP(C)CC(=O)OC(=O)COc1ccccc1